Distorted molecules: computed positions (Å) and forces (eV/Å, ±0.009); atoms in the order of the SMILES, hydrogens last

**[N-]=[N+]=NCC(=O)CS**

Energy above the relaxed shape: 0.371 eV

atom x y z Fx Fy Fz
N1 -1.548 -3.296 0.126 0.024 0.023 0.019
N2 -0.846 -2.537 0.589 -0.040 -0.046 -0.031
N3 -0.098 -1.796 1.239 0.024 0.024 0.009
C4 0.606 -0.802 0.447 -0.006 0.007 -0.014
C5 -0.307 0.172 -0.278 -0.166 0.040 -0.011
O6 -1.494 -0.022 -0.391 0.036 -0.033 0.023
C7 0.354 1.403 -0.849 -5.785 1.147 1.786
S8 0.499 2.658 0.455 -0.057 0.027 0.032
H9 1.244 -0.248 1.131 0.006 0.002 0.009
H10 1.256 -1.264 -0.306 0.004 -0.009 0.002
H11 1.252 1.222 -1.129 6.040 -1.200 -1.868
H12 -0.227 1.779 -1.685 -0.089 0.011 0.038
H13 -0.815 2.754 0.691 0.012 0.004 0.005

**CC(C)(C)/C=N/CCF**

Energy above the relaxed shape: 0.296 eV

atom x y z Fx Fy Fz
C1 -2.296 0.895 0.112 0.230 1.248 0.409
C2 -1.008 0.267 0.670 -1.528 -1.553 -1.028
C3 -0.503 1.025 1.834 -0.950 1.356 2.183
C4 -1.336 -1.186 1.038 1.195 0.741 2.143
C5 -0.004 0.323 -0.419 0.828 -1.752 -0.325
N6 0.580 -0.701 -0.936 -0.501 1.024 0.642
C7 1.614 -0.427 -1.912 0.217 -0.723 0.154
C8 2.968 -0.829 -1.373 -0.459 -1.766 0.246
F9 3.336 0.006 -0.353 0.205 0.321 0.316
H10 -3.063 0.922 0.889 0.029 -0.012 0.021
H11 -2.697 0.361 -0.733 0.022 -0.303 -0.310
H12 -2.111 1.946 -0.198 -0.140 -0.547 0.118
H13 -0.316 2.090 1.612 0.017 -0.400 -0.075
H14 -1.278 1.027 2.667 0.728 -0.010 -0.987
H15 0.383 0.613 2.290 0.425 -0.254 -0.136
H16 -0.425 -1.662 1.432 -0.263 -0.005 -0.211
H17 -2.086 -1.259 1.835 0.078 0.352 -0.110
H18 -1.683 -1.751 0.240 -0.494 -0.886 -1.660
H19 0.232 1.312 -0.723 0.424 1.148 -0.520
H20 1.426 -1.077 -2.768 0.005 0.223 -0.183
H21 1.692 0.611 -2.210 -0.250 0.407 -0.217
H22 3.713 -0.799 -2.156 0.254 0.248 -0.179
H23 2.943 -1.888 -0.978 -0.076 1.144 -0.290